**Bond lengths and angles, calculated (isolated molecules, atoms numbered as in the SMILES, hydrogens last)**

O=C1NC(=O)[C@@H](Br)[C@H]1[N+](=O)[O-]

bond	length (Å)
O1=C2	1.198
C2-N3	1.376
N3-C4	1.389
C4=O5	1.195
C4-C6	1.528
C6-Br7	1.913
C6-C8	1.526
C8-N9	1.501
N9=O10	1.214
N9-O11	1.221
C8-C2	1.537

angle	value (degrees)
O1-C2-N3	127.1
O1-C2-C8	126.1
N3-C2-C8	106.8
C2-N3-C4	115.0
N3-C4-O5	126.1
N3-C4-C6	105.7
O5-C4-C6	128.1
C4-C6-Br7	113.4
C4-C6-C8	104.6
Br7-C6-C8	116.9
C6-C8-N9	111.5
C6-C8-C2	103.7
N9-C8-C2	106.7
C8-N9-O10	117.3

O=C1NC(=O)[C@H]([N+](=O)[O-])[C@@H]1C(F)F

bond	length (Å)
O1=C2	1.198
C2-N3	1.389
N3-C4	1.377
C4=O5	1.198
C4-C6	1.539
C6-N7	1.503
N7=O8	1.225
N7-O9	1.211
C6-C10	1.525
C10-C11	1.519
C11-F12	1.360
C11-F13	1.349
C10-C2	1.523

angle	value (degrees)
O1-C2-N3	125.8
O1-C2-C10	127.8
N3-C2-C10	106.4
C2-N3-C4	114.8
N3-C4-O5	127.2
N3-C4-C6	106.6
O5-C4-C6	126.2
C4-C6-N7	105.5
C4-C6-C10	104.2
N7-C6-C10	112.3
C6-N7-O8	115.8
C6-N7-O9	117.6
O8-N7-O9	126.5
C6-C10-C11	117.7